Bond strengths (calculated, isolated molecules, 298.15 K, machine-learned potential, ±0.02 eV):

**CC(=O)CN(C)C(=O)CC(N)=O**

| bond | radicals formed | bond dissociation enthalpy (eV) |
| --- | --- | --- |
| C-C | C[C]=O + [CH2]N(C)C(=O)CC(N)=O | 3.353 |
| C-C | CC(=O)CN(C)[C]=O + [CH2]C(N)=O | 3.750 |
| C-N | [CH2]C(C)=O + C[N]C(=O)CC(N)=O | 3.756 |
| C-C | [CH3] + CN(C[C]=O)C(=O)CC(N)=O | 3.758 |
| C-C | [CH2]C(=O)N(C)CC(C)=O + N[C]=O | 3.775 |
| C-H | CC(=O)[CH]N(C)C(=O)CC(N)=O + [H] | 3.860 |
| C-N | CC(=O)C[N]C(=O)CC(N)=O + [CH3] | 3.996 |
| C-H | [CH2]N(CC(C)=O)C(=O)CC(N)=O + [H] | 4.064 |
| C-H | CC(=O)CN(C)C(=O)[CH]C(N)=O + [H] | 4.089 |
| C-N | C[N]CC(C)=O + NC(=O)C[C]=O | 4.129 |
| C-H | [CH2]C(=O)CN(C)C(=O)CC(N)=O + [H] | 4.206 |
| C-N | CC(=O)CN(C)C(=O)C[C]=O + [NH2] | 4.468 |
| N-H | CC(=O)CN(C)C(=O)CC([NH])=O + [H] | 4.967 |

**CC(=O)CN(C)C(=O)CC=O**

| bond | radicals formed | bond dissociation enthalpy (eV) |
| --- | --- | --- |
| C-C | C[C]=O + [CH2]N(C)C(=O)CC=O | 3.319 |
| C-C | CC(=O)CN(C)[C]=O + [CH2]C=O | 3.434 |
| C-C | [CH2]C(=O)N(C)CC(C)=O + [CH]=O | 3.456 |
| C-N | [CH2]C(C)=O + C[N]C(=O)CC=O | 3.713 |
| C-C | [CH3] + CN(C[C]=O)C(=O)CC=O | 3.727 |
| C-H | CC(=O)[CH]N(C)C(=O)CC=O + [H] | 3.763 |
| C-N | CC(=O)C[N]C(=O)CC=O + [CH3] | 3.890 |
| C-H | CC(=O)CN(C)C(=O)C[C]=O + [H] | 3.907 |
| C-H | CC(=O)CN(C)C(=O)[CH]C=O + [H] | 3.971 |
| C-N | C[N]CC(C)=O + O=[C]CC=O | 4.044 |
| C-H | [CH2]N(CC(C)=O)C(=O)CC=O + [H] | 4.073 |
| C-H | [CH2]C(=O)CN(C)C(=O)CC=O + [H] | 4.208 |

**CC(=O)CN(C)C(=O)CF**

| bond | radicals formed | bond dissociation enthalpy (eV) |
| --- | --- | --- |
| C-C | C[C]=O + [CH2]N(C)C(=O)CF | 3.330 |
| C-N | [CH2]C(C)=O + C[N]C(=O)CF | 3.682 |
| C-C | CC(=O)CN(C)[C]=O + [CH2]F | 3.693 |
| C-C | [CH3] + CN(C[C]=O)C(=O)CF | 3.716 |
| C-H | CC(=O)[CH]N(C)C(=O)CF + [H] | 3.735 |
| C-N | CC(=O)C[N]C(=O)CF + [CH3] | 3.945 |
| C-N | C[N]CC(C)=O + O=[C]CF | 3.992 |
| C-H | [CH2]N(CC(C)=O)C(=O)CF + [H] | 4.098 |
| C-H | CC(=O)CN(C)C(=O)[CH]F + [H] | 4.123 |
| C-H | [CH2]C(=O)CN(C)C(=O)CF + [H] | 4.198 |
| C-F | [CH2]C(=O)N(C)CC(C)=O + [F] | 4.589 |